Geometry (calculated, isolated molecules, Å, at the energy minimum)

NN(/C=N/O)c1ccnnn1, C4H6N6O

17
C4H6N6O
N 0.443 -1.051 -1.417
N 0.462 -0.189 -0.313
C 1.664 0.338 0.124
N 2.730 0.013 -0.498
O 3.828 0.655 0.100
C -0.742 0.109 0.286
C -1.949 -0.420 -0.166
C -3.048 -0.014 0.547
N -2.979 0.823 1.597
N -1.805 1.278 1.965
N -0.693 0.940 1.333
H 1.064 -1.826 -1.203
H 0.880 -0.558 -2.189
H 1.623 1.003 0.975
H 4.563 0.340 -0.430
H -1.999 -1.089 -1.007
H -4.043 -0.352 0.296

Rotational constants (GHz): 2.925, 0.624, 0.515

NN(/C=N/c1ncsn1)c1cnc(/C=N/O)o1, C7H7N7O2S

24
C7H7N7O2S
N 2.790 0.477 -0.924
N 1.484 0.180 -0.505
C 0.595 1.167 -0.207
N 0.961 2.391 -0.325
C 0.019 3.355 -0.002
N -1.241 3.036 0.454
C -1.888 4.146 0.672
S -0.951 5.525 0.318
N 0.345 4.625 -0.136
C 1.205 -1.166 -0.400
C 1.936 -2.288 -0.614
N 1.122 -3.379 -0.341
C -0.014 -2.873 0.009
C -1.197 -3.605 0.393
N -2.270 -2.981 0.697
O -3.271 -3.887 1.033
O -0.043 -1.506 -0.003
H 2.706 1.047 -1.760
H 3.187 1.093 -0.222
H -0.385 0.833 0.120
H -2.903 4.187 1.036
H 2.955 -2.376 -0.933
H -1.125 -4.687 0.407
H -4.016 -3.315 1.232

Rotational constants (GHz): 0.711, 0.185, 0.147

NN(/C=N/c1ncsn1)c1cnc(/C=N\O)o1, C7H7N7O2S

24
C7H7N7O2S
N -0.856 1.684 1.755
N -0.397 0.782 0.783
C 0.934 0.568 0.586
N 1.785 1.190 1.313
C 3.123 0.971 1.008
N 4.050 1.207 1.989
C 5.232 0.956 1.496
S 5.171 0.459 -0.134
N 3.534 0.576 -0.183
C -1.392 0.130 0.090
C -2.745 0.186 0.137
N -3.232 -0.708 -0.808
C -2.186 -1.240 -1.359
C -2.122 -2.232 -2.403
N -3.133 -2.778 -2.991
O -4.377 -2.390 -2.597
O -1.007 -0.767 -0.850
H -0.440 1.400 2.636
H -0.441 2.585 1.539
H 1.183 -0.139 -0.200
H 6.148 1.056 2.056
H -3.375 0.785 0.763
H -1.151 -2.562 -2.740
H -4.305 -1.718 -1.887

Rotational constants (GHz): 1.005, 0.162, 0.141